A distorted molecule, calculated positions (Å) and forces (eV/Å, ±0.009). Atoms in the order of the SMILES, hydrogens last

CS(=O)(=O)[C@@H]1CC[C@H]([C@H]2CO2)CC1

Energy above the relaxed shape: 6.662 eV

atom x y z Fx Fy Fz
C1 -0.650 -3.212 0.663 9.667 26.263 -10.869
S2 -0.819 -1.802 1.896 -2.996 -5.753 4.643
O3 -2.331 -1.906 2.229 4.151 1.405 -1.294
O4 0.075 -2.244 3.063 -1.720 2.141 -3.269
C5 -0.349 -0.185 1.290 2.346 -1.572 1.671
C6 -1.263 0.346 0.264 -1.574 -3.594 -1.612
C7 -0.827 1.684 -0.219 -2.487 -0.082 1.731
C8 0.573 1.721 -0.534 3.967 6.356 2.446
C9 0.975 1.360 -1.821 0.349 -4.269 -5.469
C10 0.041 0.580 -2.771 3.843 -1.778 -1.845
O11 0.433 1.881 -3.055 -0.846 1.869 1.101
C12 1.553 1.199 0.577 -3.769 -1.291 -0.799
C13 1.217 -0.270 0.814 -4.164 3.238 2.040
H14 0.429 -3.116 0.347 -1.269 -0.829 0.245
H15 -1.320 -2.707 -0.167 1.330 -1.574 1.172
H16 -0.949 -3.894 0.931 -9.351 -21.694 9.195
H17 -0.437 0.233 2.326 0.313 0.534 -0.841
H18 -1.145 -0.456 -0.575 -0.459 1.334 0.969
H19 -2.331 0.205 0.639 1.259 0.737 -0.621
H20 -1.414 1.999 -1.038 -0.682 0.352 -0.996
H21 -1.166 2.281 0.624 0.675 0.926 -0.018
H22 0.943 2.938 -0.653 -1.244 -2.493 0.883
H23 2.003 1.082 -2.032 0.111 0.258 0.624
H24 0.565 -0.136 -3.611 -1.735 1.211 2.486
H25 -0.933 0.382 -2.407 -0.944 -0.065 -0.271
H26 2.507 1.201 0.249 3.172 0.813 -0.981
H27 1.386 1.762 1.482 0.237 0.149 0.215
H28 1.748 -0.659 1.591 1.508 -1.145 2.107
H29 1.244 -0.896 0.014 0.311 -1.449 -2.642